# Calculated bonds broken and formed (gas phase, 298.15 K, bond dissociation enthalpies in kcal/mol, from a machine-learned potential, ±0.6 kcal/mol)

O=C(O)CCC(=O)CCc1ccccc1 + water (O) → benzyl alcohol (OCc1ccccc1) + CC(=O)CCC(=O)O; broken C-C in O=C(O)CCC(=O)CCc1ccccc1 72.2, O-H in water (O) 118.6; formed C-O in benzyl alcohol (OCc1ccccc1) 81.3, C-H in CC(=O)CCC(=O)O 96.7; ΔH 190.8 - 178.0 = 12.8 kcal/mol